Distorted molecules, computed positions (Å), displacements from the relaxed shape (Å), forces (eV/Å, ±0.009) and work on the way back, half of force times distance (eV). Atoms in the order of the SMILES, hydrogens last

**OC[C@@H](O)C[C@@H]1CO1**

atom x y z dx dy dz Fx Fy Fz work
O1 1.379 0.010 1.652 -0.017 0.047 0.028 6.525 -2.278 -5.017 0.179
C2 0.111 -0.104 1.730 0.109 0.055 -0.124 -7.864 -1.198 5.367 0.794
C3 -0.804 0.727 0.824 -0.003 -0.014 -0.093 0.597 1.392 2.543 0.129
O4 -0.191 2.056 0.874 0.013 0.031 -0.007 -8.182 0.685 -2.895 0.032
C5 -0.971 0.143 -0.546 0.009 -0.047 -0.048 0.969 2.970 -0.006 0.065
C6 0.332 -0.003 -1.248 0.031 -0.018 0.007 0.112 -0.278 -1.644 0.002
C7 0.558 -1.107 -2.218 0.075 -0.037 -0.003 0.990 0.134 -2.413 -0.038
O8 1.144 -1.155 -0.912 0.062 -0.004 0.004 -0.189 0.144 -0.184 0.007
H9 1.640 -0.612 0.792 0.020 -0.031 -0.069 -0.281 2.407 3.030 0.145
H10 -0.110 0.115 2.891 0.051 -0.057 0.014 -0.081 0.460 -2.250 0.031
H11 -0.344 -1.117 1.789 -0.017 0.079 0.025 0.693 -0.242 -0.794 0.025
H12 -1.811 0.919 1.294 -0.014 0.058 -0.054 0.977 -0.779 -0.388 0.019
H13 0.621 1.886 1.075 -0.113 0.005 0.025 7.906 -1.203 1.878 0.426
H14 -1.448 -0.771 -0.501 0.057 -0.005 -0.045 -1.314 -1.760 0.092 0.035
H15 -1.580 0.959 -0.962 0.027 0.065 0.088 0.036 -0.722 -0.973 0.066
H16 0.874 0.922 -1.429 -0.031 0.017 -0.046 0.192 -0.209 0.228 0.010
H17 -0.274 -1.829 -2.427 0.053 -0.060 -0.049 0.924 0.648 0.446 0.006
H18 1.328 -0.997 -3.194 0.140 -0.040 -0.166 -2.009 -0.170 2.980 0.385

Sum of the work: 2.317 eV. Energy above the relaxed shape: 2.345 eV

**CS/C=C/C=N/[S@@](C)=O**

atom x y z dx dy dz Fx Fy Fz work
C1 3.680 -2.239 0.309 -0.017 0.004 0.038 2.017 0.019 -2.061 0.056
S2 3.155 -0.727 1.038 0.015 -0.014 -0.004 -0.430 0.386 0.173 0.006
C3 1.515 -0.728 0.501 0.031 -0.023 -0.034 -1.415 1.303 0.498 0.045
C4 0.611 0.266 0.826 0.004 0.000 -0.021 2.035 -1.634 -0.384 -0.008
C5 -0.720 0.195 0.365 0.035 -0.001 -0.008 -1.564 -1.745 -1.228 0.022
N6 -1.576 1.104 0.628 0.025 -0.021 -0.011 -0.433 0.846 0.091 0.015
S7 -3.160 0.870 0.048 0.006 0.022 0.012 0.163 -1.411 -0.494 0.018
C8 -3.208 2.327 -0.935 -0.031 -0.021 0.009 2.630 0.603 -0.150 0.048
O9 -3.209 -0.243 -0.950 -0.033 0.030 -0.027 0.035 0.448 0.701 0.003
H10 4.771 -2.334 0.540 0.019 0.011 0.026 -0.924 0.014 -0.134 0.010
H11 3.604 -2.210 -0.823 0.019 -0.018 -0.014 0.025 0.058 1.326 0.010
H12 3.181 -3.105 0.658 0.025 -0.010 -0.013 -0.589 -0.702 0.549 0.007
H13 1.161 -1.562 -0.099 -0.005 -0.016 -0.027 0.208 0.012 0.021 0.001
H14 0.915 1.091 1.427 0.025 -0.029 -0.022 0.090 0.535 0.325 0.010
H15 -1.064 -0.721 -0.239 -0.014 -0.055 -0.008 0.617 1.187 0.686 0.040
H16 -4.150 2.391 -1.385 -0.003 -0.008 0.047 -1.302 0.041 -0.658 0.014
H17 -2.371 2.273 -1.692 0.008 0.003 -0.013 -1.018 -0.091 0.701 0.009
H18 -3.008 3.176 -0.287 0.018 -0.025 0.002 -0.146 0.130 0.038 0.003

Sum of the work: 0.309 eV. Energy above the relaxed shape: 0.314 eV

**SCSSCc1ccncc1**

atom x y z dx dy dz Fx Fy Fz work
S1 -1.793 3.138 0.631 0.000 0.000 0.000 -1.591 -2.798 -1.851 0.000
C2 -0.285 2.194 0.360 0.000 0.000 0.000 -0.028 -0.030 -0.041 0.000
S3 0.319 1.594 1.967 0.000 0.000 0.000 -0.003 -0.008 0.018 0.000
S4 2.072 0.688 1.484 0.000 0.000 0.000 0.005 0.006 -0.001 0.000
C5 1.566 -1.043 1.175 0.000 0.000 0.000 -0.003 0.000 -0.001 0.000
C6 0.553 -1.154 0.084 0.000 0.000 0.000 0.026 0.008 -0.017 0.000
C7 0.911 -1.022 -1.257 0.000 0.000 0.000 0.015 -0.013 0.026 0.000
C8 -0.080 -1.061 -2.227 0.000 0.000 0.000 -0.002 0.010 -0.017 0.000
N9 -1.381 -1.211 -1.956 0.000 0.000 0.000 -0.001 -0.011 0.002 0.000
C10 -1.714 -1.345 -0.671 0.000 0.000 0.000 -0.008 0.015 0.003 0.000
C11 -0.795 -1.327 0.374 0.000 0.000 0.000 -0.024 -0.005 -0.010 0.000
H12 -1.263 4.063 1.247 -0.046 -0.079 -0.054 1.599 2.814 1.863 0.198
H13 -0.557 1.358 -0.280 0.000 0.000 0.000 0.019 0.010 0.013 0.000
H14 0.484 2.792 -0.119 0.000 0.000 0.000 0.002 0.005 0.000 0.000
H15 2.498 -1.545 0.911 0.000 0.000 0.000 0.006 0.000 -0.006 0.000
H16 1.193 -1.462 2.107 0.000 0.000 0.000 -0.003 -0.001 0.002 0.000
H17 1.945 -0.879 -1.542 0.000 0.000 0.000 -0.011 0.002 0.003 0.000
H18 0.178 -0.962 -3.273 0.000 0.000 0.000 -0.003 -0.001 0.007 0.000
H19 -2.770 -1.467 -0.464 0.000 0.000 0.000 0.011 -0.002 -0.001 0.000
H20 -1.130 -1.431 1.396 0.000 0.000 0.000 -0.005 -0.003 0.010 0.000

Sum of the work: 0.198 eV. Energy above the relaxed shape: 0.181 eV

**C=C(C)/C=C\C(=O)CN**

atom x y z dx dy dz Fx Fy Fz work
C1 1.490 1.901 2.306 0.000 0.000 0.000 -2.150 -3.017 0.608 0.000
C2 0.936 1.231 1.280 0.000 0.000 0.000 -0.068 -0.106 0.072 0.000
C3 1.125 1.697 -0.132 0.000 0.000 0.000 0.027 0.032 0.022 0.000
C4 0.100 0.077 1.618 0.000 0.000 0.000 0.017 0.023 -0.043 0.000
C5 -0.473 -0.862 0.843 0.000 0.000 0.000 -0.030 -0.033 0.016 0.000
C6 -0.330 -1.099 -0.613 0.000 0.000 0.000 -0.026 0.006 0.027 0.000
O7 0.717 -0.985 -1.217 0.000 0.000 0.000 0.028 -0.003 -0.025 0.000
C8 -1.597 -1.568 -1.319 0.000 0.000 0.000 0.002 0.028 0.002 0.000
N9 -1.462 -1.850 -2.729 0.000 0.000 0.000 0.032 -0.032 -0.020 0.000
H10 2.060 2.700 2.150 -0.050 -0.070 0.013 2.245 3.147 -0.613 0.170
H11 1.340 1.585 3.329 0.000 0.000 0.000 -0.040 -0.046 -0.033 0.000
H12 1.736 1.001 -0.700 0.000 0.000 0.000 0.006 0.002 -0.004 0.000
H13 0.167 1.772 -0.646 0.000 0.000 0.000 -0.013 0.005 -0.006 0.000
H14 1.595 2.679 -0.136 0.000 0.000 0.000 -0.006 -0.014 -0.008 0.000
H15 -0.121 0.005 2.677 0.000 0.000 0.000 0.000 0.000 0.006 0.000
H16 -1.145 -1.556 1.338 0.000 0.000 0.000 0.005 0.006 -0.011 0.000
H17 -2.366 -0.806 -1.166 0.000 0.000 0.000 0.006 -0.008 0.000 0.000
H18 -1.958 -2.457 -0.797 0.000 0.000 0.000 0.000 -0.010 0.005 0.000
H19 -1.149 -1.015 -3.209 0.000 0.000 0.000 -0.003 -0.005 0.005 0.000
H20 -0.716 -2.522 -2.864 0.000 0.000 0.000 -0.033 0.027 0.004 0.000

Sum of the work: 0.170 eV. Energy above the relaxed shape: 0.156 eV

**N#C[C@@H](Nc1cccs1)C(=O)O**

atom x y z dx dy dz Fx Fy Fz work
N1 0.112 2.239 -1.899 0.023 0.005 -0.016 1.124 1.554 -2.509 -0.037
C2 -0.307 1.796 -0.945 -0.013 0.071 -0.027 -0.916 -2.288 1.824 0.100
C3 -0.770 1.040 0.206 -0.003 -0.042 -0.129 1.329 3.675 2.960 0.270
N4 0.039 0.190 0.979 -0.138 -0.007 0.029 5.333 -1.013 0.130 0.363
C5 0.650 -0.943 0.187 0.029 -0.050 -0.016 -2.157 2.987 1.645 0.119
C6 0.221 -1.428 -0.963 0.062 -0.064 0.032 -3.364 0.251 -5.247 0.196
C7 0.877 -2.687 -1.397 0.047 -0.128 -0.004 -2.287 2.690 -1.107 0.224
C8 1.778 -3.055 -0.490 0.000 -0.094 0.015 -3.477 3.550 0.396 0.164
S9 1.764 -1.972 0.796 -0.097 -0.068 -0.056 2.710 -0.740 3.179 0.195
C10 -1.221 2.163 1.273 -0.128 -0.032 -0.054 6.082 -2.644 0.046 0.348
O11 -0.458 2.369 2.188 -0.082 -0.138 -0.047 -1.269 0.677 0.378 0.004
O12 -2.228 2.775 0.877 0.030 -0.001 -0.153 -4.528 4.773 2.012 0.224
H13 -1.654 0.606 0.209 0.032 0.062 0.110 -4.179 -2.365 -1.971 0.249
H14 0.847 0.797 1.476 -0.039 0.103 0.007 -2.383 -1.866 -1.442 0.055
H15 -0.640 -0.815 -1.670 -0.037 0.067 -0.085 2.615 -2.056 2.087 0.206
H16 0.635 -3.062 -2.389 0.015 0.022 -0.077 0.375 -0.323 0.443 0.018
H17 2.476 -3.707 -0.550 0.037 0.100 0.013 4.264 -4.417 -0.211 0.143
H18 -2.451 3.529 1.622 -0.067 0.026 -0.032 0.727 -2.447 -2.615 0.014

Sum of the work: 2.855 eV. Energy above the relaxed shape: 3.012 eV

**COCSSCB(O)O**

atom x y z dx dy dz Fx Fy Fz work
C1 1.617 1.099 -1.078 -0.026 -0.003 0.009 2.115 0.178 0.140 0.027
O2 1.037 -0.053 -1.683 -0.059 0.014 -0.014 1.682 0.373 0.747 0.052
C3 -0.123 0.177 -2.345 -0.001 0.024 -0.040 -0.687 0.317 0.539 0.007
S4 -1.532 0.477 -1.223 0.005 0.020 -0.029 -0.351 -0.314 0.220 0.007
S5 -1.779 -1.378 -0.352 0.038 -0.006 -0.008 -0.301 0.394 -0.236 0.006
C6 -0.541 -1.468 0.975 0.012 0.013 0.016 1.786 0.061 -2.168 0.006
B7 -0.621 -0.421 2.112 0.009 -0.020 -0.003 0.601 1.229 1.439 0.012
O8 -0.311 -0.843 3.395 0.064 -0.006 0.015 -0.358 0.186 -0.595 0.016
O9 -0.856 0.929 1.973 0.036 0.011 0.052 -0.677 -0.238 -2.764 0.085
H10 1.056 1.476 -0.227 0.023 0.016 0.030 -0.306 -0.133 0.021 0.004
H11 1.852 1.987 -1.751 0.117 0.090 0.080 -0.670 -1.281 0.237 0.087
H12 2.625 0.752 -0.696 -0.004 -0.084 0.024 -1.229 0.372 -0.371 0.018
H13 -0.035 1.069 -2.931 0.051 0.037 0.028 -0.265 0.585 -0.702 0.006
H14 -0.332 -0.696 -2.919 0.021 0.044 -0.041 -0.317 -0.458 -0.512 0.003
H15 0.478 -1.491 0.385 0.052 -0.003 -0.095 -1.717 0.083 1.546 0.118
H16 -0.718 -2.441 1.386 -0.007 0.035 0.005 0.056 -0.740 0.212 0.013
H17 -0.383 -0.105 4.013 0.028 0.012 0.000 0.066 -0.200 -0.187 0.000
H18 -1.087 1.132 0.987 -0.010 0.009 -0.010 0.574 -0.413 2.436 0.017

Sum of the work: 0.485 eV. Energy above the relaxed shape: 0.493 eV